# Binding of pairs of molecules (computed, isolated molecules, best geometry found, against the relaxed molecules far apart, machine-learned potential, ±0.4 kJ/mol)

{"pair": "C[SiH2]CF with CBr", "energy_gained_on_contact_kj_per_mol": 16, "closest_contact": "F···H 2.32 Å"}
{"pair": "N[C@@H]1C=CCC1 with CN", "energy_gained_on_contact_kj_per_mol": 17, "closest_contact": "H···N 2.27 Å"}
{"pair": "C=CCSSC with Fc1ccccc1", "energy_gained_on_contact_kj_per_mol": 17, "closest_contact": "H···F 2.57 Å"}
{"pair": "c1cnc[nH]1 with N#Cc1ccccc1", "energy_gained_on_contact_kj_per_mol": 31, "closest_contact": "H···N 2.35 Å"}